# Calculated reaction enthalpies from bond strengths (isolated molecules, 298.15 K, bond dissociation enthalpies in kcal/mol, ±0.5 kcal/mol)

CCN=CC=CC(F)(F)F + N → CCN=CC=CN + FC(F)F: ΔH 0.8 kcal/mol
  broken: C-C in CCN=CC=CC(F)(F)F 109.3, N-H in N 107.2
  formed: C-N in CCN=CC=CN 109.1, C-H in FC(F)F 106.6